**Dissociation curves of C=C([SiH3])/C=C/Cl and acetylene (C#C), Cl···C, computed (isolated molecules, molecules kept rigid in the shapes that they have in contact, zero with the same shapes far apart, ±0.1 kcal/mol)**

| distance (Å) | energy (kcal/mol) |
| --- | --- |
| 3.31 | -1.3 |
| 3.51 | -2.3 |
| 3.71 | -2.6 |
| 3.91 | -2.4 |
| 4.11 | -2.2 |
| 4.41 | -1.7 |
| 4.71 | -1.2 |
| 5.21 | -0.8 |
| 5.71 | -0.5 |
| 6.71 | -0.2 |
| 7.71 | -0.1 |
| 9.71 | 0.0 |